A molecule relaxed and distorted, computed positions (Å). Atoms in the order of the SMILES, hydrogens last

CC(C)(C)/C=C/CCO

720.6 kJ/mol higher:
25
positions
C 2.282 -0.828 1.067
C 1.189 0.236 0.460
C 2.058 0.959 -0.516
C 0.741 0.990 1.655
C 0.150 -0.678 0.020
C -1.117 -0.606 0.294
C -2.261 -1.077 -0.351
C -3.036 -0.060 -1.178
O -2.276 0.326 -2.531
H 2.625 -1.726 0.337
H 3.353 -0.348 1.563
H 1.852 -1.231 1.820
H 1.418 1.518 -1.019
H 3.026 1.591 -0.098
H 2.320 0.211 -1.361
H 1.640 1.721 1.924
H 0.280 1.967 1.075
H 0.397 0.412 2.312
H 0.515 -1.329 -0.817
H -1.419 0.224 1.075
H -1.720 -1.944 -1.227
H -3.028 -1.868 0.247
H -3.536 0.782 -0.532
H -3.908 -0.650 -1.820
H -1.408 0.780 -1.888

Relaxed:
25
positions
C 2.297 -0.871 1.036
C 1.324 0.181 0.495
C 2.019 0.977 -0.614
C 0.921 1.125 1.620
C 0.142 -0.534 -0.109
C -1.141 -0.423 0.243
C -2.261 -1.130 -0.456
C -3.065 -0.156 -1.311
O -2.278 0.413 -2.341
H 2.592 -1.568 0.251
H 3.199 -0.391 1.418
H 1.841 -1.442 1.844
H 1.358 1.748 -1.011
H 2.916 1.461 -0.229
H 2.311 0.324 -1.437
H 1.806 1.620 2.021
H 0.238 1.898 1.264
H 0.436 0.588 2.436
H 0.391 -1.220 -0.918
H -1.423 0.253 1.045
H -1.865 -1.916 -1.099
H -2.933 -1.593 0.271
H -3.493 0.627 -0.674
H -3.885 -0.672 -1.805
H -1.452 0.698 -1.939